# Bond lengths and angles (computed, gas phase, atoms numbered as in the SMILES, hydrogens last)

## C=C(/C=C\[C@H]1CO1)c1ccccc1

bond	length (Å)
C1=C2	1.343
C2-C3	1.473
C3=C4	1.340
C4-C5	1.472
C5-C6	1.467
C6-O7	1.424
C2-C8	1.482
C8:C9	1.398
C9:C10	1.388
C10:C11	1.392
C11:C12	1.390
C12:C13	1.390
O7-C5	1.437
C13:C8	1.397

angle	value (degrees)
C1-C2-C3	121.6
C1-C2-C8	121.7
C3-C2-C8	116.7
C2-C3-C4	126.1
C3-C4-C5	126.2
C4-C5-C6	120.6
C4-C5-O7	114.7
C6-C5-O7	58.7
C5-C6-O7	59.6
C6-O7-C5	61.7
C2-C8-C9	121.3
C2-C8-C13	120.1
C9-C8-C13	118.6
C8-C9-C10	120.7

## C#C/C=C/c1csc(O[C@]23[C@H](F)CO[C@@]2(SC)[N@]3CN)n1

bond	length (Å)
C1#C2	1.208
C2-C3	1.421
C3=C4	1.345
C4-C5	1.450
C5:C6	1.364
C6:S7	1.721
S7:C8	1.728
C8-O9	1.343
O9-C10	1.392
C10-C11	1.504
C11-F12	1.387
C11-C13	1.527
C13-O14	1.435
O14-C15	1.397
C15-S16	1.757
S16-C17	1.805
C15-N18	1.461
N18-C19	1.476
C19-N20	1.436
C8:N21	1.289
N21:C5	1.389
C15-C10	1.474
N18-C10	1.461

angle	value (degrees)
C1-C2-C3	178.6
C2-C3-C4	123.0
C3-C4-C5	123.1
C4-C5-C6	125.0
C4-C5-N21	120.1
C6-C5-N21	114.9
C5-C6-S7	110.7
C6-S7-C8	88.0
S7-C8-O9	117.4
S7-C8-N21	116.9
O9-C8-N21	125.7
C8-O9-C10	115.4
O9-C10-C11	120.0
O9-C10-C15	119.7

## Cc1nnc(S(N)(=O)=O)s1

bond	length (Å)
C1-C2	1.489
C2:N3	1.302
N3:N4	1.370
N4:C5	1.298
C5-S6	1.775
S6-N7	1.615
S6=O8	1.421
S6=O9	1.421
C5:S10	1.714
S10:C2	1.730

angle	value (degrees)
C1-C2-N3	123.2
C1-C2-S10	122.9
N3-C2-S10	113.9
C2-N3-N4	112.7
N3-N4-C5	112.0
N4-C5-S6	122.1
N4-C5-S10	115.1
S6-C5-S10	122.8
C5-S6-N7	104.7
C5-S6-O8	106.4
C5-S6-O9	106.4
N7-S6-O8	108.0
N7-S6-O9	107.9
O8-S6-O9	122.1